Enthalpies of isomers of C6H10N2O (calculated, gas phase, 298.15 K, from a machine-learned potential, ±1.7 kJ/mol)

| isomer | enthalpy above the lowest of these (kJ/mol) |
| --- | --- |
| N#CCCCCC(N)=O | 0.0 |
| CC(=O)NCCCC#N | 16.6 |
| CC(C)c1nc(N)co1 | 64.2 |
| CC(=O)[C@H](C#N)CCN | 78.0 |
| CC(C)(C)c1ncno1 | 128.5 |
| CN(C)c1ccc(N)o1 | 150.2 |
| C#CCNC(=O)CCN | 192.4 |
| N#C[C@H](CCN)[C@@H]1CO1 | 201.9 |